A molecule relaxed and distorted, calculated positions (Å). Atoms in the order of the SMILES, hydrogens last

CC(=O)c1ccc(-c2ccc(C#N)cc2)o1

1.182 eV higher:
atom,x (Å),y (Å),z (Å)
C1,-1.386,1.484,-3.493
C2,0.073,1.146,-3.622
O3,0.705,1.313,-4.647
C4,0.899,0.543,-2.415
C5,2.033,0.193,-2.234
C6,2.100,-0.258,-0.891
C7,0.845,-0.105,-0.364
C8,0.281,-0.380,0.946
C9,1.085,-0.912,1.959
C10,0.558,-1.177,3.210
C11,-0.789,-0.910,3.468
C12,-1.340,-1.185,4.763
N13,-1.784,-1.411,5.808
C14,-1.600,-0.380,2.463
C15,-1.067,-0.117,1.212
O16,0.011,0.412,-1.302
H17,-1.741,1.881,-4.438
H18,-1.954,0.596,-3.220
H19,-1.532,2.216,-2.699
H20,2.818,0.229,-2.968
H21,2.963,-0.643,-0.378
H22,2.127,-1.119,1.768
H23,1.181,-1.587,3.992
H24,-2.641,-0.177,2.668
H25,-1.693,0.295,0.434

Relaxed:
atom,x (Å),y (Å),z (Å)
C1,-1.386,1.484,-3.493
C2,0.073,1.146,-3.622
O3,0.705,1.313,-4.647
C4,0.745,0.590,-2.440
C5,2.033,0.193,-2.234
C6,2.100,-0.258,-0.891
C7,0.845,-0.105,-0.364
C8,0.281,-0.380,0.946
C9,1.085,-0.912,1.959
C10,0.558,-1.177,3.210
C11,-0.789,-0.910,3.468
C12,-1.340,-1.185,4.763
N13,-1.784,-1.411,5.808
C14,-1.600,-0.380,2.463
C15,-1.067,-0.117,1.212
O16,0.011,0.412,-1.302
H17,-1.741,1.881,-4.438
H18,-1.954,0.596,-3.220
H19,-1.532,2.216,-2.699
H20,2.818,0.229,-2.968
H21,2.963,-0.643,-0.378
H22,2.127,-1.119,1.768
H23,1.181,-1.587,3.992
H24,-2.641,-0.177,2.668
H25,-1.693,0.295,0.434